Enthalpies of isomers, calculated (gas phase, 298.15 K)

C11H13BrO (±1 kJ/mol)

isomer: enthalpy above the lowest of these (kJ/mol)
- COc1ccc([C@H]2CC[C@H]2Br)cc1: 10
- COc1ccc([C@H]2CC[C@@H]2Br)cc1: 0

C8H12S (±0.8 kJ/mol)

- C=C(C)/C=C\C=C/SC: 18
- C=C(C)/C=C\C=C\SC: 18
- C=C(C)/C=C/C=C/SC: 2
- C=C(C)/C=C/C=C\SC: 0

C15H18N2OS (±3 kJ/mol)

- C#Cc1ccc(OC[C@]23CCNC[C@@]2(N)CS3)cc1: 98
- C=C(c1cc2cccc(NO)c2nc1S)C(C)(C)C: 0

C11H15Cl (±2 kJ/mol)

- C#CC[C@H](C=C)C[C@@H](C=C)CCl: 311
- CC(C)(C)c1cccc(CCl)c1: 6
- CC(C)[C@H](Cl)Cc1ccccc1: 0